Calculated electron affinities of radicals (isolated molecules, 298.15 K, ±0.02 eV):

radical	anion	electron affinity (eV)
O=C(S)[CH]Oc1ccccc1	O=C(S)[CH-]Oc1ccccc1	2.160
O=C([S])COc1ccccc1	O=C([S-])COc1ccccc1	3.249